**Conformers, computed (isolated molecules, atoms numbered as in the SMILES, hydrogens last, ±0.4 kJ/mol)**

C=C[C@@H](OC/C=C\Br)c1ccc([N+](=O)[O-])cc1

| conformer | shape | energy above the lowest (kJ/mol) |
| --- | --- | --- |
| 1 | C1-C2-C3-O4 0°; C2-C3-O4-C5 -167°; C3-O4-C5-C6 74°; O4-C5-C6-C7 -121°; C2-C3-C9-C10 106° | 0.0 |
| 2 | C1-C2-C3-O4 -131°; C2-C3-O4-C5 -163°; C3-O4-C5-C6 75°; O4-C5-C6-C7 -116°; C2-C3-C9-C10 98° | 0.3 |
| 3 | C1-C2-C3-O4 2°; C2-C3-O4-C5 -152°; C3-O4-C5-C6 -72°; O4-C5-C6-C7 116°; C2-C3-C9-C10 102° | 3.6 |
| 4 | C1-C2-C3-O4 -131°; C2-C3-O4-C5 -151°; C3-O4-C5-C6 -73°; O4-C5-C6-C7 116°; C2-C3-C9-C10 100° | 3.7 |
| 5 | C1-C2-C3-O4 -1°; C2-C3-O4-C5 -170°; C3-O4-C5-C6 -180°; O4-C5-C6-C7 135°; C2-C3-C9-C10 -79° | 4.3 |

C=C[C@@H](OC/C=C/C#CC)c1ccc(Cl)cc1

| conformer | shape | energy above the lowest (kJ/mol) |
| --- | --- | --- |
| 1 | C1-C2-C3-O4 -1°; C2-C3-O4-C5 -176°; C3-O4-C5-C6 63°; O4-C5-C6-C7 -123°; C2-C3-C11-C12 114° | 0.0 |
| 2 | C1-C2-C3-O4 1°; C2-C3-O4-C5 -164°; C3-O4-C5-C6 81°; O4-C5-C6-C7 8°; C2-C3-C11-C12 -73° | 3.0 |
| 3 | C1-C2-C3-O4 2°; C2-C3-O4-C5 -168°; C3-O4-C5-C6 -174°; O4-C5-C6-C7 4°; C2-C3-C11-C12 105° | 3.4 |
| 4 | C1-C2-C3-O4 -1°; C2-C3-O4-C5 -171°; C3-O4-C5-C6 175°; O4-C5-C6-C7 122°; C2-C3-C11-C12 -72° | 4.2 |
| 5 | C1-C2-C3-O4 0°; C2-C3-O4-C5 -169°; C3-O4-C5-C6 -174°; O4-C5-C6-C7 -124°; C2-C3-C11-C12 107° | 4.9 |

C=C[C@@H](OC/C=C\C#CC)c1ccc(Cl)cc1

| conformer | shape | energy above the lowest (kJ/mol) |
| --- | --- | --- |
| 1 | C1-C2-C3-O4 124°; C2-C3-O4-C5 -173°; C3-O4-C5-C6 67°; O4-C5-C6-C7 -119°; C2-C3-C11-C12 96° | 0.0 |
| 2 | C1-C2-C3-O4 124°; C2-C3-O4-C5 -171°; C3-O4-C5-C6 68°; O4-C5-C6-C7 -117°; C2-C3-C11-C12 -86° | 0.1 |
| 3 | C1-C2-C3-O4 -1°; C2-C3-O4-C5 -170°; C3-O4-C5-C6 -166°; O4-C5-C6-C7 112°; C2-C3-C11-C12 109° | 2.2 |
| 4 | C1-C2-C3-O4 -1°; C2-C3-O4-C5 -170°; C3-O4-C5-C6 -168°; O4-C5-C6-C7 112°; C2-C3-C11-C12 103° | 2.6 |
| 5 | C1-C2-C3-O4 124°; C2-C3-O4-C5 -170°; C3-O4-C5-C6 -162°; O4-C5-C6-C7 114°; C2-C3-C11-C12 -79° | 4.0 |

C=C[C@@H](OC/C=C\C#CC)c1ccc(F)cc1

| conformer | shape | energy above the lowest (kJ/mol) |
| --- | --- | --- |
| 1 | C1-C2-C3-O4 -1°; C2-C3-O4-C5 -170°; C3-O4-C5-C6 70°; O4-C5-C6-C7 -122°; C2-C3-C11-C12 108° | 0.0 |
| 2 | C1-C2-C3-O4 125°; C2-C3-O4-C5 -168°; C3-O4-C5-C6 73°; O4-C5-C6-C7 -115°; C2-C3-C11-C12 -84° | 1.5 |
| 3 | C1-C2-C3-O4 -1°; C2-C3-O4-C5 -170°; C3-O4-C5-C6 -166°; O4-C5-C6-C7 112°; C2-C3-C11-C12 111° | 4.3 |
| 4 | C1-C2-C3-O4 125°; C2-C3-O4-C5 -168°; C3-O4-C5-C6 -167°; O4-C5-C6-C7 116°; C2-C3-C11-C12 89° | 5.9 |

C=C[C@@H](OC/C=C\C#N)N(C)C

| conformer | shape | energy above the lowest (kJ/mol) |
| --- | --- | --- |
| 1 | C1-C2-C3-O4 -4°; C2-C3-O4-C5 -87°; C3-O4-C5-C6 -81°; O4-C5-C6-C7 122°; C2-C3-N10-C11 -64° | 0.0 |
| 2 | C1-C2-C3-O4 136°; C2-C3-O4-C5 -173°; C3-O4-C5-C6 174°; O4-C5-C6-C7 136°; C2-C3-N10-C11 75° | 0.7 |
| 3 | C1-C2-C3-O4 -7°; C2-C3-O4-C5 -85°; C3-O4-C5-C6 175°; O4-C5-C6-C7 133°; C2-C3-N10-C11 -65° | 0.8 |
| 4 | C1-C2-C3-O4 114°; C2-C3-O4-C5 -81°; C3-O4-C5-C6 -83°; O4-C5-C6-C7 117°; C2-C3-N10-C11 -63° | 0.9 |

C=C[C@@H](OC/C=C\C#N)Oc1ccccc1

| conformer | shape | energy above the lowest (kJ/mol) |
| --- | --- | --- |
| 1 | C1-C2-C3-O4 -121°; C2-C3-O4-C5 67°; C3-O4-C5-C6 96°; O4-C5-C6-C7 -119°; C2-C3-O10-C11 166° | 0.0 |
| 2 | C1-C2-C3-O4 -131°; C2-C3-O4-C5 62°; C3-O4-C5-C6 168°; O4-C5-C6-C7 -7°; C2-C3-O10-C11 164° | 4.5 |
| 3 | C1-C2-C3-O4 21°; C2-C3-O4-C5 67°; C3-O4-C5-C6 108°; O4-C5-C6-C7 129°; C2-C3-O10-C11 162° | 5.2 |
| 4 | C1-C2-C3-O4 102°; C2-C3-O4-C5 57°; C3-O4-C5-C6 163°; O4-C5-C6-C7 135°; C2-C3-O10-C11 167° | 6.8 |
| 5 | C1-C2-C3-O4 95°; C2-C3-O4-C5 58°; C3-O4-C5-C6 175°; O4-C5-C6-C7 -138°; C2-C3-O10-C11 165° | 8.8 |